Computed geometry (isolated molecules, Å, at the energy minimum)

37
C11H19F2NO2S2
O 0.9639 -3.3123 0.9637
C 0.2561 1.6709 -0.7831
O 1.2760 -3.5807 -1.4919
H -0.8409 -1.8726 -2.4463
C 1.1780 -1.1956 -0.5306
H -2.0710 -0.7447 -1.8712
H 3.4110 -3.4197 0.8071
C -0.9966 -0.8988 -1.9815
H -0.8654 -1.5260 0.0589
S -0.3528 0.3398 -3.1221
C -0.3236 -0.8670 -0.6257
C 2.5606 0.5027 0.9085
H -2.8104 0.5501 0.1188
C -3.3208 1.4614 1.9993
H 0.1425 2.5845 -0.1935
F 3.1750 0.8806 -0.2467
H -1.1215 -0.0793 1.8889
H -1.6826 1.8098 -1.7947
N 3.1841 -2.8637 -0.0059
F 2.3009 1.6406 1.6123
H -3.4517 0.5245 2.5408
H 1.7288 -0.8514 -1.4057
H -2.2975 2.2190 0.2714
H -2.9202 2.1954 2.6987
H -0.3575 2.6363 -2.6074
C -0.6200 1.7518 -2.0285
H 1.0210 -0.7739 1.5730
H 3.6995 -3.1593 -0.8237
S 1.5564 -2.8941 -0.2697
H -4.3030 1.8047 1.6789
C -2.3823 1.2765 0.8150
H -0.5465 1.5787 1.8906
C -1.0022 0.8089 1.2597
C 1.2714 -0.2343 0.6574
H 3.2816 -0.0853 1.4742
H 1.2866 1.6528 -1.1286
C -0.0266 0.4696 0.1396
SMILES: CCC[C@]12CCSC[C@H]1[C@H](S(N)(=O)=O)[C@H]2C(F)F

37
C11H19F2NO2S2
H -3.3134 2.3329 -1.9708
C 1.8367 0.4786 3.6298
H 2.1706 -0.3223 0.9232
H -0.2681 -2.1514 1.4156
C 0.8868 -2.8243 -0.2819
C 0.1625 -0.4225 0.2135
H 1.2715 1.1486 1.1609
S -1.3821 1.4547 -2.6587
C 1.1915 0.0604 1.2322
H -1.1125 -2.1439 -0.1166
H 0.6677 -3.8696 -0.0711
H 2.3839 -0.8397 -1.8793
H 1.6129 1.5427 3.5546
F -2.4278 2.3329 0.2143
C 1.3295 -0.9224 -2.1486
H 1.6912 0.1770 4.6659
H 1.2231 -0.6099 -3.1874
H -0.4439 2.4235 0.1794
C -1.1935 0.3515 0.0406
H 0.9811 0.9620 -1.2216
H 1.8940 -2.6145 0.0844
H -0.0979 -0.1604 2.9453
C -0.1551 -1.9178 0.3559
N -3.0119 1.5706 -2.5605
C -1.2274 1.7685 0.5485
H -1.4832 -0.7175 -1.8585
F -1.1828 1.7607 1.9091
H 2.8906 0.3407 3.3854
O -0.7700 2.6668 -2.2062
H -2.0726 -0.1485 0.4467
H -3.4286 1.5696 -3.4800
S 0.8551 -2.6620 -2.0810
C -0.9969 0.1851 -1.4930
H 1.1480 -1.3882 2.8290
O -1.0845 0.9356 -3.9570
C 0.9495 -0.3242 2.6889
C 0.5057 -0.0234 -1.2507
SMILES: CCC[C@]12CCSC[C@H]1[C@H](S(N)(=O)=O)[C@@H]2C(F)F

37
C11H19F2NO2S2
H -1.5937 -2.1901 0.9035
C 3.3568 -1.7215 1.3820
N -0.2232 3.9585 0.1763
C 2.2859 -0.7948 0.8219
H -2.5907 0.9888 0.5687
F -2.2066 0.0758 2.3005
F -1.8245 2.1975 1.9405
H 1.2004 1.6661 -0.1233
H 2.6143 -0.4135 -0.1471
C 0.1017 0.0860 -1.1733
H 3.0704 -2.0948 2.3654
C -0.4321 0.6283 0.9012
H -0.7136 0.5432 -3.1231
H 2.1830 0.0688 1.4826
C 0.1692 1.3781 -0.3161
H 0.6578 -1.9123 1.6566
C 0.9516 -1.5198 0.6772
C -1.8306 0.9670 1.3423
H 1.1093 -2.3863 0.0286
H 0.1570 4.7951 -0.2420
O -1.9918 2.6482 -1.0382
H -0.4961 -3.2797 -1.0365
S -0.5752 2.8434 -0.9717
C -0.9729 -0.0334 -2.2362
H 4.3121 -1.2093 1.4822
C -0.2277 -0.7169 0.1267
H -0.9990 4.1275 0.8006
S -1.0787 -1.7526 -2.7894
H -2.3589 -1.0360 -0.1601
C -1.4515 -1.6230 -0.0184
H 1.0574 -0.1686 -1.6276
H -1.9426 0.3193 -1.8946
C -1.3286 -2.5950 -1.1849
O 0.1655 3.2055 -2.1385
H 0.1798 0.7210 1.7981
H -2.2375 -3.1878 -1.2639
H 3.5034 -2.5825 0.7300
SMILES: CCC[C@]12CCSC[C@H]1[C@@H](S(N)(=O)=O)[C@H]2C(F)F

37
C11H19F2NO2S2
C -1.5833 1.1750 0.9471
H -1.2292 -2.1070 -1.4826
O 2.1237 -1.8161 -0.6395
S 1.0461 -2.2546 -1.4721
H 0.8691 -1.4490 1.8337
H 0.1988 0.4583 -1.9369
C 1.1244 2.3026 0.0529
F -2.9635 -0.2490 -1.4799
S -1.1305 -0.7305 3.0651
C -0.5417 0.3717 0.1790
H 1.0868 0.7756 1.5565
H 0.5641 -4.3961 -1.8450
H 0.4983 2.9862 0.6301
H 2.7618 3.7227 -0.0908
H 1.4849 -4.1701 -0.4587
H -0.4276 1.5579 2.7399
N 0.7387 -3.8135 -1.0383
H 0.8322 2.4283 -0.9938
H -1.5506 2.2441 0.7268
H 3.2304 2.0456 -0.3737
C -1.3070 0.9884 2.4472
C -0.4758 -1.4773 -1.0119
C -1.8930 0.3580 -2.0720
H -0.4094 -2.6720 1.9477
H -2.1463 1.3645 3.0314
H -1.8672 -1.2639 0.5396
H -2.5836 0.8154 0.7078
O 1.1375 -2.1696 -2.8945
C 0.8779 0.8620 0.4887
C -0.6162 0.0359 -1.3487
H 1.6011 0.2146 -0.0046
H -2.1021 1.4269 -2.1127
C -0.7874 -1.1256 0.4650
F -1.8397 -0.1144 -3.3429
H 2.8939 2.6007 1.2619
C 2.5863 2.6939 0.2200
C -0.2017 -1.6195 1.7581
SMILES: CCC[C@]12CCSC[C@@H]1[C@H](S(N)(=O)=O)[C@H]2C(F)F

26
C10H11NO3S
H 0.4474 0.8050 3.0556
N -0.3481 0.8229 1.1680
H -2.0773 -2.7215 3.9225
S 3.3795 -0.4380 -3.8937
H -3.3592 -2.7903 2.6799
C -0.1236 1.4118 -1.6488
H -0.7905 2.0179 -3.5949
C -0.0286 1.4967 -3.0333
H 4.0420 -0.9143 -2.8356
H -1.2900 1.2598 2.9447
O 1.8680 0.3480 1.1860
C 2.0425 0.2631 -2.9853
C -0.5001 0.6187 2.5663
H -1.6772 -3.2039 2.2814
O -2.8071 -0.4083 1.9031
C 1.0429 0.9233 -3.7030
C 0.8601 0.6138 0.5584
C 0.8707 0.7485 -0.9320
C -2.3193 -2.5563 2.8759
O -0.8245 -0.7447 2.8998
H -1.1893 0.8205 0.6190
H -0.9502 1.8913 -1.1442
C 1.9546 0.1838 -1.5998
H 1.1090 0.9920 -4.7803
H 2.7170 -0.3072 -1.0117
C -2.0486 -1.1325 2.5020
SMILES: CC(=O)OCNC(=O)c1cccc(S)c1

31
C9H13N5O2S2
N -0.3860 -1.0923 3.5351
C -0.4299 0.5178 -0.6872
H 2.1724 -0.7709 1.3771
H -3.5206 1.7530 -1.8658
H 2.0260 -0.1024 -1.9186
C -0.2559 1.4215 -1.9713
H 0.5205 2.1670 -1.8007
C 1.5621 -1.1874 2.1596
N 1.1507 -2.8967 3.7917
C 1.8951 -2.3548 2.8177
H -1.5655 2.9118 -1.6718
H -0.6239 -0.1200 -3.4403
C 0.0481 -2.2230 4.0933
C -2.5878 1.2134 -1.9944
H 1.2302 -1.5160 -2.6181
C 0.3754 -0.5823 2.5701
N -0.1268 0.6100 2.0501
O -0.3429 2.6837 0.7802
C 1.0589 -0.5474 -2.1555
H -1.0180 0.8899 2.4357
H -2.6988 0.4712 -2.7804
N 0.3003 -0.7161 -0.9039
S 0.3103 1.4177 0.6962
S -2.1995 0.3191 -0.4117
H 2.8013 -2.8853 2.5569
C 0.2267 0.4073 -3.0048
O 1.7263 1.3304 0.5476
N -1.4957 2.0997 -2.2733
H -0.3621 -1.4742 -0.9849
H 0.7844 0.8872 -3.8056
H -0.5754 -2.6319 4.8769
SMILES: O=S(=O)(Nc1ccncn1)[C@]12NCC[C@H]1NCS2